Calculated heats of reaction (gas phase, 298.15 K, machine-learned potential, ±0.03 eV)

reaction: reaction enthalpy (eV)
- CNC1(S(C)(=O)=O)CC(NO)C1 + chlorine (ClCl) = CNC1(S(=O)(=O)CCl)CC(NO)C1 + hydrogen chloride (Cl): -0.901
- CNC1(S(C)(=O)=O)CC(NO)C1 + hydrogen ([H][H]) = CNC(CC(C)NO)S(C)(=O)=O: -1.369
- COCNCO + chlorine (ClCl) = COCNC(O)Cl + hydrogen chloride (Cl): -1.369
- COCNCO + chlorine (ClCl) = COC(Cl)NCO + hydrogen chloride (Cl): -1.409
- COC(=O)CC(=O)OCN + water (O) = methanol (CO) + NCOC(=O)CC(=O)O: 0.191
- COC(=O)CC(=O)OCN + chlorine (ClCl) = COC(=O)C(Cl)C(=O)OCN + hydrogen chloride (Cl): -0.957
- N#CCCC(Cl)C(=O)O + methylamine (CN) = CNC(=O)C(Cl)CCC#N + water (O): -0.454
- N#CCCC(Cl)C(=O)O + methane (C) = hydrogen cyanide (C#N) + CCCC(Cl)C(=O)O: 0.399
- CSC1CCC(=O)C(Cl)C1 + hydrogen cyanide (C#N) = CSC1CCC(O)(C#N)C(Cl)C1: -0.631
- CSC1CCC(=O)C(Cl)C1 + methanol (CO) = COC1(O)CCC(SC)CC1Cl: -0.565
- CN(C)CCCCC(=O)O + methane (C) = CCCCC(=O)O + trimethylamine (CN(C)C): 0.185
- CN(C)CCCCC(=O)O + chlorine (ClCl) = CN(C)CCC(Cl)CC(=O)O + hydrogen chloride (Cl): -1.390
- CP(C)C(=O)CCC(=O)S(C)(=O)=O + methane (C) = CC(=O)P(C)C + CCC(=O)S(C)(=O)=O: 0.258
- CP(C)C(=O)CCC(=O)S(C)(=O)=O + methane (C) = CCCC(=O)S(C)(=O)=O + CP(C)C=O: 0.467
- COCOc1c(Cl)nnc(F)c1O + chlorine (ClCl) = COC(Cl)Oc1c(Cl)nnc(F)c1O + hydrogen chloride (Cl): -1.295
- COCOc1c(Cl)nnc(F)c1O + chlorine (ClCl) = Oc1c(F)nnc(Cl)c1OCOCCl + hydrogen chloride (Cl): -1.250
- CN=C(CC(C)=O)CC(F)F + hydrogen cyanide (C#N) = CN=C(CC(F)F)CC(C)(O)C#N: -0.556
- CN=C(CC(C)=O)CC(F)F + methylamine (CN) = CN=C(C)CC(CC(F)F)=NC + water (O): -0.019
- CC(=O)Nc1cc(C(C)(C)C)[nH]n1 + methane (C) = ethane (CC) + CC(C)(C)c1cc(NC=O)n[nH]1: 0.378
- CC(=O)Nc1cc(C(C)(C)C)[nH]n1 + chlorine (ClCl) = CC(C)(C)c1cc(NC(=O)CCl)n[nH]1 + hydrogen chloride (Cl): -1.158
- [O-][O+]=CCCl + methane (C) = CC=[O+][O-] + chloromethane (CCl): -0.015
- [O-][O+]=CCCl + chlorine (ClCl) = [O-][O+]=CC(Cl)Cl + hydrogen chloride (Cl): -0.940